Geometry (computed, gas phase, Å, at the energy minimum):

27
C7H18Si2
H -1.79 2.55 -0.78
H 0.18 -0.12 3.00
H 1.13 2.12 -1.31
H 0.64 -1.85 -0.89
H -0.66 -1.18 1.87
H 0.58 2.83 0.90
H 3.00 1.01 2.27
H 0.80 -1.74 2.68
C -1.43 1.56 -0.49
H 2.09 -2.42 -0.05
H 2.21 -1.18 -1.31
C 1.60 -1.54 -0.48
H -1.98 1.28 0.41
C 0.33 -0.87 2.22
H -3.45 -0.18 -2.76
H -1.61 -1.65 -1.88
H 3.56 -0.63 1.94
C -3.09 0.00 -1.76
H -2.00 -1.13 -0.18
Si 0.41 1.72 -0.07
H 3.72 0.63 0.71
H -3.84 0.33 -1.05
C 3.07 0.25 1.50
H -1.15 0.71 -2.50
C -1.98 -0.87 -1.23
C -1.71 0.56 -1.59
Si 1.38 -0.21 0.82

Structure: C[Si](C)(C)[SiH2]CC1CC1

23
C4H16Si3
C 0.36 2.16 1.08
C -2.53 1.55 0.27
H -1.02 -1.55 -1.44
H -1.75 -1.13 2.00
H -2.90 2.15 1.10
C -1.05 -0.32 2.19
H 0.01 2.75 1.93
H -3.27 0.78 0.05
H 2.32 -0.43 -0.52
H 1.36 -3.36 -2.47
Si 2.29 -2.25 -2.16
C 1.61 -1.23 -0.75
H 2.44 -1.41 -3.37
Si -0.87 0.79 0.70
Si -0.07 -0.46 -1.11
H 0.49 2.83 0.23
H -2.45 2.19 -0.61
H -1.42 0.25 3.05
H 1.53 -1.86 0.14
H 3.60 -2.83 -1.83
H 1.34 1.75 1.35
H 0.05 0.39 -2.32
H -0.09 -0.76 2.48

Structure: C[Si](C)(C)[SiH2]C[SiH3]

31
C11H17NSi2
C -0.93 2.13 -3.96
C 1.32 -0.29 -1.30
H 2.50 1.48 -0.99
C -0.52 -0.03 -2.87
Si 1.68 -0.57 1.47
C 1.66 1.05 -1.51
H -0.05 -1.85 -1.85
C 0.93 1.85 -2.38
H -0.38 0.76 4.07
H -2.40 1.16 1.15
H -1.36 -0.44 -3.40
H 2.33 0.75 1.68
C -0.87 -0.15 3.72
C -0.17 1.31 -3.06
H 2.32 -1.53 2.40
H 1.81 -2.17 -0.42
H -0.86 2.01 1.28
C -1.33 1.08 0.96
H -1.09 -2.84 1.84
C -1.49 -1.96 1.33
Si -0.62 -0.39 1.88
H -0.47 -0.99 4.29
C 2.07 -1.11 -0.31
H 1.20 2.88 -2.54
N -1.55 2.79 -4.68
H 3.14 -1.03 -0.46
C 0.22 -0.81 -2.00
H -1.19 0.98 -0.12
H -1.39 -2.12 0.26
H -1.93 -0.07 3.95
H -2.55 -1.90 1.56

Structure: C[Si](C)(C)[SiH2]Cc1ccc(C#N)cc1

32
C10H19NSi2
C 2.09 -1.00 -0.25
H -3.00 1.97 0.08
H 1.43 -1.09 -4.63
H 2.24 -2.71 -1.53
H -2.96 0.68 3.39
C -2.94 -0.08 2.60
C -2.01 1.98 0.54
C 1.32 1.01 -1.27
H 0.40 1.21 3.59
H 1.96 -2.48 -3.91
H 0.84 -0.99 2.78
H -0.94 -0.81 -0.80
H 1.07 2.06 -1.21
C 1.21 0.36 -2.49
H 1.66 2.12 1.08
C 1.98 -1.66 -1.46
H -3.93 -0.12 2.15
N 1.37 -1.68 -3.81
H 0.87 0.90 -3.37
C 1.76 0.35 -0.12
H -2.00 2.77 1.29
H -2.75 -1.04 3.08
C 1.80 1.04 1.21
H -1.28 2.23 -0.23
C -1.67 -1.01 -0.02
C 1.54 -0.99 -2.60
H -2.66 -1.06 -0.48
Si -1.64 0.31 1.31
H -1.44 -1.99 0.40
H 2.43 -1.55 0.62
H 2.77 0.91 1.69
Si 0.45 0.38 2.36

Structure: C[Si](C)(C)[SiH2]Cc1ccc(N)cc1

25
C8H13BO2Si
H 0.81 1.05 1.47
H 2.65 -2.45 -0.83
C 0.99 1.66 -1.18
C -1.10 0.08 1.58
H 0.62 2.21 -2.04
C -2.25 -0.34 0.90
H -3.20 -2.14 1.59
C -2.32 -0.09 -0.47
C -0.07 0.73 0.92
B 2.98 -0.65 -0.16
H -4.32 -0.86 1.15
H 1.49 2.37 -0.52
C -0.15 0.99 -0.45
H -1.02 -0.10 2.65
O 3.03 -2.01 -0.07
H 3.80 -0.50 1.59
C -3.35 -1.06 1.62
H 1.59 -0.56 -2.69
H -1.37 0.75 -2.20
Si 2.25 0.38 -1.75
C -1.29 0.56 -1.14
H -3.41 -0.76 2.66
O 3.47 0.07 0.89
H -3.20 -0.39 -1.02
H 3.35 1.05 -2.49

Structure: Cc1ccc(C[SiH2]B(O)O)cc1

28
C11H16Si
C -2.07 -0.19 0.86
H 2.46 -0.24 -1.62
C -2.44 -2.28 2.21
H 2.31 1.76 -2.97
H 1.55 0.18 1.01
H 1.35 2.98 -0.29
H -1.67 1.55 -0.33
C 1.78 1.99 -0.28
H -3.32 -1.77 2.60
C -0.07 0.56 -2.30
H 1.13 1.75 1.84
Si 1.69 1.01 -1.85
C -1.10 -2.23 0.08
H -2.73 -3.30 1.95
H -1.72 -2.34 3.03
C -0.74 -0.18 -1.17
H 0.05 -2.10 -1.72
C 1.67 1.26 1.04
H 3.76 1.14 0.31
C -1.51 0.49 -0.22
H -0.63 1.47 -2.53
C -0.54 -1.55 -1.00
C 2.98 1.83 0.62
H -0.94 -3.29 0.18
H -0.06 -0.04 -3.20
H 3.34 2.71 1.14
C -1.87 -1.56 1.03
H -2.67 0.36 1.58

Structure: Cc1ccc(C[SiH2]C2CC2)cc1